Computed acidities of O=C(O)c1ccc(Cc2ccccc2)nc1 (isolated molecules, 298.15 K, machine-learned potential, ±3 kJ/mol)

ion formed: atom; deprotonation enthalpy (kJ/mol)
O=C([O-])c1ccc(Cc2ccccc2)nc1: O; 1403.2